Computed reaction thermochemistry (isolated molecules, 298.15 K, machine-learned potential, ±0.6 kcal/mol):

reaction: ΔH (kcal/mol)
- CSC=CCC(C)(C)C + hydrogen chloride (Cl) → CSC(Cl)CCC(C)(C)C: -12.6
- CSC=CCC(C)(C)C + water (O) → CSC(O)CCC(C)(C)C: -9.5
- CSC=CCC(C)(C)C + hydrogen peroxide (OO) → CS(=O)C=CCC(C)(C)C + water (O): -50.9
- CSC=CCC(C)(C)C + chlorine (ClCl) → CC(C)(C)CC=CSCCl + hydrogen chloride (Cl): -27.0
- CSC=CCC(F)(F)F + 1,3-butadiene (C=CC=C) → CSC1CC=CCC1CC(F)(F)F: -39.2
- CSC=CCC(F)(F)F + hydrogen chloride (Cl) → CSC(Cl)CCC(F)(F)F: -13.9
- CSC=CCC(F)(F)F + hydrogen bromide (Br) → CSC(Br)CCC(F)(F)F: -16.1
- CSC=CCC(F)(F)F + methane (C) → CC(F)(F)F + CC=CSC: 1.2
- CSC=CCC1CC1 + hydrogen ([H][H]) → CCCCC=CSC: -36.2
- CSC=CCC1CC1 + bromine (BrBr) → CSC(Br)C(Br)CC1CC1: -27.3
- CSC=CCC1CC1 + hydrogen bromide (Br) → CSCC(Br)CC1CC1: -17.7
- CSC=CCC=O + bromine (BrBr) → CSC(Br)C(Br)CC=O: -25.4
- CSC=CCC=O + water (O) → CSCC(O)CC=O: -11.7
- CSC=CCC=O + hydrogen chloride (Cl) → CSC(Cl)CCC=O: -14.6
- CSC=CCC=O + hydrogen ([H][H]) → CSCCCC=O: -28.3